**Reaction energies, calculated (isolated molecules, 298.15 K, ±0.03 eV)**

{"reaction": "N#Cc1ccc(C=O)cc1 + O[N+](=O)[O-] ⇌ N#Cc1ccc(C=O)c([N+](=O)[O-])c1 + O", "heat_of_reaction_ev": -0.959}
{"reaction": "N#Cc1ccc(C=O)cc1 + NO ⇌ N#Cc1ccc(C=NO)cc1 + O", "heat_of_reaction_ev": -0.590}
{"reaction": "O=C(OCO)c1cccc(Cl)c1 ⇌ O=COC(=O)c1cccc(Cl)c1 + [H][H]", "heat_of_reaction_ev": 0.653}
{"reaction": "O=C(OCO)c1cccc(Cl)c1 + O[N+](=O)[O-] ⇌ O=C(OCO)c1cc(Cl)cc([N+](=O)[O-])c1 + O", "heat_of_reaction_ev": -1.202}
{"reaction": "C[Si](C)(C)NC(=S)NN + ClCl ⇌ C[Si](C)(CCl)NC(=S)NN + Cl", "heat_of_reaction_ev": -1.124}
{"reaction": "Nc1csc([N+](=O)[O-])n1 + 3 [H][H] ⇌ Nc1csc(N)n1 + 2 O", "heat_of_reaction_ev": -5.125}
{"reaction": "Nc1csc([N+](=O)[O-])n1 + O[N+](=O)[O-] ⇌ Nc1nc([N+](=O)[O-])sc1[N+](=O)[O-] + O", "heat_of_reaction_ev": -1.234}
{"reaction": "C#COCc1nnsn1 + ClCl ⇌ C#COC(Cl)c1nnsn1 + Cl", "heat_of_reaction_ev": -1.147}
{"reaction": "CS(=O)(=O)C1CCCC1Cc1ccccc1 + ClCl ⇌ CS(=O)(=O)C1CCCC1Cc1cccc(Cl)c1 + Cl", "heat_of_reaction_ev": -1.267}
{"reaction": "CS(=O)(=O)C1CCCC1Cc1ccccc1 + O[N+](=O)[O-] ⇌ CS(=O)(=O)C1CCCC1Cc1cccc([N+](=O)[O-])c1 + O", "heat_of_reaction_ev": -1.324}
{"reaction": "C=C(C)c1ccc([SiH3])[nH]1 + O ⇌ CC(CO)c1ccc([SiH3])[nH]1", "heat_of_reaction_ev": -0.235}
{"reaction": "C=C(C)c1ccc([SiH3])[nH]1 + BrBr ⇌ CC(Br)(CBr)c1ccc([SiH3])[nH]1", "heat_of_reaction_ev": -1.101}
{"reaction": "C=CC(F)CC(C=C)OC(F)(F)F + BrBr ⇌ C=CC(CC(F)C(Br)CBr)OC(F)(F)F", "heat_of_reaction_ev": -1.206}
{"reaction": "C=CC(F)CC(C=C)OC(F)(F)F + ClCl ⇌ C=CC(CC(F)(Cl)C=C)OC(F)(F)F + Cl", "heat_of_reaction_ev": -1.278}